# Bonds broken and formed (calculated, gas phase, 298.15 K, bond dissociation enthalpies in kJ/mol, machine-learned potential, ±2 kJ/mol)

NC(=O)CNC(=O)CF + hydrogen chloride (Cl) → NCl + O=CCNC(=O)CF
Broken: N-C in NC(=O)CNC(=O)CF 424.6, Cl-H in hydrogen chloride (Cl) 431.1
Formed: N-Cl in NCl 256.4, C-H in O=CCNC(=O)CF 381.3
ΔH = 855.7 - 637.7 = 218.0 kJ/mol

NCCC(=O)NCBr + hydrogen sulfide (S) → SCBr + NCCC(N)=O
Broken: C-N in NCCC(=O)NCBr 409.1, S-H in hydrogen sulfide (S) 380.5
Formed: C-S in SCBr 302.5, N-H in NCCC(N)=O 472.9
ΔH = 789.6 - 775.4 = 14.2 kJ/mol

NCCC(=O)NCCO + hydrogen bromide (Br) → O=C(CBr)NCCO + methylamine (CN)
Broken: C-C in NCCC(=O)NCCO 337.2, Br-H in hydrogen bromide (Br) 364.7
Formed: C-Br in O=C(CBr)NCCO 277.0, C-H in methylamine (CN) 387.8
ΔH = 701.9 - 664.8 = 37.1 kJ/mol

NCCC(=O)NCF + hydrogen ([H][H]) → methylamine (CN) + CC(=O)NCF
Broken: C-C in NCCC(=O)NCF 342.5, H-H in hydrogen ([H][H]) 435.4
Formed: C-H in methylamine (CN) 387.8, C-H in CC(=O)NCF 411.8
ΔH = 777.9 - 799.6 = -21.7 kJ/mol

NCCC(=O)NCS + chloromethane (CCl) → methanethiol (CS) + NCCC(=O)NCCl
Broken: S-C in NCCC(=O)NCS 287.7, C-Cl in chloromethane (CCl) 349.7
Formed: S-C in methanethiol (CS) 311.1, C-Cl in NCCC(=O)NCCl 327.1
ΔH = 637.4 - 638.2 = -0.8 kJ/mol

NCCNC(=O)CC=O + hydrogen ([H][H]) → ethylamine (CCN) + NC(=O)CC=O
Broken: C-N in NCCNC(=O)CC=O 416.3, H-H in hydrogen ([H][H]) 435.4
Formed: C-H in ethylamine (CCN) 425.7, N-H in NC(=O)CC=O 478.0
ΔH = 851.7 - 903.7 = -52.0 kJ/mol